# Computed geometry (gas phase, Å, at the energy minimum)

15
C5H7BrOS
C 0.150 -0.387 1.177
H -0.687 -0.767 -3.235
H 0.140 1.180 -0.383
H -1.016 -1.616 -0.851
O -0.074 -1.539 1.484
C -1.063 -0.106 -2.460
H 2.909 -0.334 1.735
S 2.481 0.932 1.675
C -0.745 -0.597 -1.100
C -0.141 0.155 -0.175
C 0.772 0.570 2.166
H 0.734 0.146 3.164
H 0.260 1.532 2.150
H -0.719 0.909 -2.629
Br -3.001 -0.079 -2.718
SMILES: O=C(/C=C/CBr)CS

15
C5H7BrOS
C 0.933 -1.370 1.744
H 0.848 -0.350 2.089
C -0.069 -0.635 -0.456
H 0.428 -2.599 0.015
H -2.031 1.029 -1.292
Br -0.114 -2.480 2.967
C -1.125 1.588 -1.062
H -1.379 2.539 -0.606
S -0.298 1.835 -2.659
O 0.342 1.365 0.784
H -0.428 -0.939 -1.431
C 0.418 -1.574 0.366
H 0.743 2.518 -2.168
H 1.953 -1.729 1.844
C -0.220 0.804 -0.137
SMILES: O=C(/C=C\CBr)CS

16
C5H6BrNO3
C -0.546 -0.917 1.378
C 0.058 0.091 0.730
Br -1.191 -3.624 1.046
C -0.328 0.578 -0.606
H 0.899 0.577 1.206
H -2.557 -1.618 1.517
O 2.682 0.369 -1.237
H 0.655 1.160 -2.412
N 2.046 1.342 -0.866
H -1.933 -1.560 -0.146
H -0.167 -1.185 2.357
H 0.361 2.505 -1.261
C 0.656 1.465 -1.372
C -1.680 -1.741 0.888
O 2.440 2.194 -0.082
O -1.395 0.363 -1.141
SMILES: O=C(/C=C\CBr)C[N+](=O)[O-]

24
C9H11F3O
F 2.258 -1.043 2.245
H -1.008 -0.287 -3.794
O -0.861 2.824 -0.430
H 1.820 0.543 -2.826
H 0.395 -1.414 -3.520
H -1.941 -0.127 -0.764
H -1.804 1.147 -1.980
H -0.738 -0.960 3.508
H 0.407 1.663 -3.090
C -0.363 1.187 1.155
C -0.845 1.635 -0.174
H 0.449 0.350 3.509
F 1.548 -1.927 4.076
F 0.782 -2.611 2.180
H 0.023 1.981 1.784
C 0.749 0.672 -2.828
H -0.794 -0.859 0.950
C -1.264 0.608 -1.203
C -0.056 -0.075 -1.805
H 0.502 -0.715 -1.135
C -0.402 -0.076 1.587
C -0.102 -0.497 -3.245
C 1.173 -1.523 2.859
C 0.071 -0.497 2.942
SMILES: O=C(/C=C/CC(F)(F)F)CC1CC1

30
C13H13F3O
H 0.933 -3.450 0.145
C -2.562 -0.179 -0.596
C 1.229 -2.186 -1.565
H 2.983 1.544 0.915
C 1.558 -1.479 0.717
H -0.654 0.905 -0.469
C 1.948 0.062 -1.081
C -1.315 0.435 1.471
H -2.196 -1.031 -1.172
H 1.534 -1.697 1.777
F -3.728 1.835 -0.985
F -4.194 0.154 -2.250
H 1.631 -0.698 -3.061
H 1.193 2.553 2.234
H -2.068 -0.041 2.088
H 0.586 2.193 0.616
C 1.603 -0.919 -2.003
C 1.922 -0.203 0.289
F -2.325 1.201 -2.491
C 2.189 0.893 1.283
O -0.028 0.640 3.402
C -1.430 0.461 0.141
H 0.964 -2.952 -2.280
H 2.520 0.469 2.231
H -3.335 -0.529 0.086
C -3.206 0.759 -1.583
H 2.238 1.046 -1.427
C 0.937 1.749 1.545
C -0.142 0.930 2.224
C 1.213 -2.465 -0.202
SMILES: O=C(/C=C/CC(F)(F)F)CCc1ccccc1

18
C6H7F3O2
C 0.612 0.034 2.915
H 0.705 -1.201 0.520
H -0.297 1.516 3.677
H 0.240 -1.646 -1.823
C -0.570 -0.021 -0.679
C -0.427 -0.795 -1.947
C 0.119 0.047 -3.074
C -0.159 0.456 1.689
H -1.398 -1.163 -2.281
H 0.350 -1.006 3.140
O 0.338 0.863 4.003
F -0.653 1.112 -3.315
F 1.348 0.498 -2.807
F 0.190 -0.661 -4.206
H -1.216 0.850 -0.686
O -0.905 1.414 1.745
C 0.042 -0.346 0.460
H 1.680 0.050 2.670
SMILES: O=C(/C=C/CC(F)(F)F)CO